# Geometry, calculated (isolated molecules, Å, at the energy minimum)

27
C8H15BrN2O
C 0.45 -1.26 3.33
C -0.89 -1.50 -0.01
H 0.79 2.54 -2.14
H -2.37 -2.42 -1.87
C 0.12 2.43 0.36
N 0.37 1.30 -0.52
H 1.05 2.82 0.79
H 1.46 -0.47 -0.49
H -0.14 -0.43 3.71
H 1.35 0.87 -2.31
C 1.24 1.70 -1.61
C 0.95 0.18 0.22
C -0.11 -0.65 0.98
H -0.80 0.04 1.46
C 0.54 -1.51 2.02
O -0.95 -2.71 0.05
H -0.54 2.14 1.18
C -2.03 -1.43 -2.13
H -2.78 -0.84 -2.64
H 2.23 2.00 -1.26
N -1.52 -0.77 -0.99
H 1.11 -2.36 1.67
H -1.18 0.18 -1.08
H -0.37 3.23 -0.20
Br -0.63 -1.72 -3.51
H 1.70 0.53 0.94
H 0.95 -1.89 4.05

Structure: C=C[C@@H](CN(C)C)C(=O)NCBr

39
C11H18FN3O4S2
S 1.62 -2.09 1.85
H 1.81 0.58 2.67
C 1.01 0.54 1.94
N -2.39 -1.59 3.27
H 0.46 2.62 2.03
H 2.33 -0.25 0.50
C 0.26 0.79 -0.87
H 3.10 -0.39 -1.79
H -2.31 3.15 -0.61
H -1.64 -1.30 -2.08
S 1.12 -1.67 -1.63
O -0.24 3.12 -0.44
H -2.39 -0.04 -1.07
H 3.29 -1.81 -0.70
H -1.40 4.35 -1.54
C -1.64 -1.08 1.33
H -2.90 -1.72 -0.91
H 0.11 0.25 2.49
C 1.37 -0.55 0.91
C -2.04 -1.07 -1.09
C 0.38 -0.62 -0.27
H -0.39 0.77 -1.74
H 1.76 2.27 0.89
O 0.90 -3.05 -1.27
H 3.20 -2.04 -2.46
N -2.33 -0.03 1.67
H -1.17 1.56 0.53
F 1.52 1.17 -1.33
H 1.57 -2.95 0.83
O -2.81 -0.30 2.91
H -1.45 2.67 -2.09
C -0.18 1.84 0.15
O 0.61 -1.19 -2.88
C 2.87 -1.43 -1.62
N -1.70 -2.04 2.33
C 0.82 1.90 1.29
H -0.76 -2.39 0.02
C -1.41 3.32 -1.21
C -0.99 -1.32 0.00

Structure: CO[C@@H]1CC[C@@H](S)[C@]([C@H](C)c2nnon2)(S(C)(=O)=O)[C@@H]1F

39
C11H18FN3O4S2
H 0.35 3.45 -0.25
C 1.68 1.74 -0.27
H -0.90 0.30 -1.79
C -3.10 2.30 0.14
S 3.38 -0.34 -0.53
H -3.86 2.89 -0.36
H -1.49 -2.93 -0.89
H -3.47 1.29 0.31
O 0.37 1.10 3.69
C -0.82 1.68 -0.19
H -0.97 -3.42 -2.53
H -1.75 -1.84 -2.28
H -0.88 1.67 0.90
H 1.69 -1.66 0.93
H 1.65 0.44 -1.95
C 0.81 -0.21 2.10
C 1.73 0.33 -0.87
C -1.10 -2.59 -1.84
O 0.85 -1.35 -2.95
C 0.71 -1.20 0.98
N -0.19 0.38 2.69
O -1.97 2.30 -0.73
C 0.52 -0.56 -0.43
H 1.80 1.73 0.81
H 0.34 2.55 -1.75
H -0.22 -3.15 0.75
H -2.85 2.76 1.09
C -0.29 -2.29 1.41
N 1.75 0.88 3.67
H 0.00 -2.64 2.40
S 0.54 -1.94 -1.68
N 2.01 0.10 2.73
C -0.76 0.24 -0.71
H 3.31 -1.38 -1.37
O 1.38 -2.99 -1.17
H 2.54 2.29 -0.66
F -1.87 -0.44 -0.20
C 0.39 2.45 -0.67
H -1.31 -1.93 1.46

Structure: CO[C@@H]1CC[C@@H](S)[C@]([C@H](C)c2nnon2)(S(C)(=O)=O)[C@H]1F

39
C11H18FN3O4S2
C -1.92 -0.25 -2.28
C -0.10 1.88 1.17
C 1.36 -0.35 -2.47
N 0.97 -3.50 -0.66
H -0.18 -2.07 1.20
H 1.14 1.11 2.73
C 0.09 -0.38 -0.13
O 0.45 -4.59 -1.29
N -0.15 -4.17 -2.47
H 0.50 -0.20 -3.11
H 2.16 -2.47 1.26
H -3.00 -0.31 -2.39
C -0.48 -0.29 2.38
C 1.04 -1.07 -1.16
H 0.53 5.04 1.71
H -1.05 4.30 1.40
H -1.43 -1.01 -2.89
H -0.33 -0.82 3.32
H -1.55 -0.26 2.18
S -1.69 -0.60 -0.57
C 0.07 1.13 2.48
H 2.09 -0.95 -3.01
O -2.47 0.37 0.15
H -0.17 3.94 2.91
C 0.23 -1.07 1.27
H -0.43 1.67 3.28
H 1.55 1.18 0.03
H -1.57 0.76 -2.49
C 0.66 -2.50 -1.43
C -0.06 4.14 1.84
H 1.81 0.62 -2.26
O -1.96 -2.00 -0.37
F 0.05 1.77 -1.17
C 0.46 1.11 -0.01
O 0.62 3.10 1.17
N -0.02 -2.93 -2.55
H 1.98 -1.13 -0.61
H -1.16 2.07 0.98
S 1.97 -1.27 1.82

Structure: CO[C@@H]1CC[C@H](S)[C@@]([C@H](C)c2nnon2)(S(C)(=O)=O)[C@H]1F

30
C8H12FN3O5S
N -0.62 1.75 -2.38
H -1.40 2.14 -2.87
O -0.55 -2.36 2.66
N -2.20 1.71 1.67
H 1.31 -1.17 1.51
O 0.17 -3.99 1.43
C 0.21 0.04 -0.80
C -1.22 2.34 0.99
O -1.39 3.19 0.14
O 1.52 -2.46 -0.09
C -0.91 0.60 -1.71
C -0.38 -0.99 0.16
H 0.71 2.84 1.71
C 2.20 -1.54 -0.94
H 0.64 -1.32 -2.39
C 0.20 1.94 1.38
C 0.72 -1.78 0.83
H 2.87 -0.91 -0.34
S 1.20 1.34 0.03
C 1.22 -0.68 -1.72
H 2.79 -2.15 -1.61
F 0.18 1.05 2.45
H -1.99 1.05 2.39
H -1.00 -1.66 -0.43
H -1.01 -0.52 0.91
N 0.06 -2.82 1.71
H -0.00 2.41 -1.93
O -1.92 -0.04 -1.88
H 1.76 0.04 -2.34
H -3.15 1.94 1.45

Structure: NC(=O)[C@@H](F)S[C@@]1(C(N)=O)CCO[C@H]([N+](=O)[O-])C1

30
C8H12FN3O5S
H -1.38 2.48 1.29
C 1.37 -1.38 1.22
F -2.21 2.26 -0.81
H -0.73 -1.39 1.02
O 0.65 1.97 0.30
S -1.66 -0.27 -1.29
C 0.87 -1.13 -1.50
C -2.60 0.98 -0.43
N -2.02 1.87 1.76
H 0.02 -2.94 -0.68
C 0.04 -0.18 -0.60
C 0.53 1.27 -0.69
O 2.62 0.24 2.33
O 1.72 -2.41 0.38
C -2.61 0.86 1.10
H -0.06 0.16 1.54
O 3.16 -0.14 0.26
C 0.08 -0.68 0.86
N 0.82 1.71 -1.94
H 1.35 -1.74 2.24
H -1.94 1.77 2.76
H 0.99 2.70 -2.04
H 0.46 1.22 -2.73
O -3.16 -0.10 1.61
N 2.50 -0.34 1.27
C 1.00 -2.49 -0.86
H -3.62 0.82 -0.77
H 1.58 -3.16 -1.48
H 0.39 -1.24 -2.48
H 1.86 -0.71 -1.65

Structure: NC(=O)[C@@H](F)S[C@]1(C(N)=O)CCO[C@@H]([N+](=O)[O-])C1